## Bonds broken and formed (computed, isolated molecules, 298.15 K, bond dissociation enthalpies in kcal/mol, machine-learned potential, ±0.5 kcal/mol)

CC(=O)C1CCC(=O)O1 + methane, C -> CC1CCC(=O)O1 + acetaldehyde, CC=O: ΔH 6.0 kcal/mol
  broken: C-C in CC(=O)C1CCC(=O)O1 80.4, C-H in methane, C 104.7
  formed: C-C in CC1CCC(=O)O1 90.0, C-H in acetaldehyde, CC=O 89.1